Distorted molecules, calculated positions (Å) and forces (eV/Å, ±0.009). Atoms in the order of the SMILES, hydrogens last

C#CO

Energy above the relaxed shape: 3.593 eV

C1: at (-0.445, 0.979, 0.361); force (2.401, -4.475, -1.378)
C2: at (0.262, -0.067, -0.020); force (-17.398, 23.888, 11.297)
O3: at (0.851, -0.869, -0.439); force (18.018, -6.131, -6.783)
H4: at (-1.228, 1.697, 0.786); force (1.926, -1.661, -0.860)
H5: at (0.519, -1.600, -0.576); force (-4.946, -11.620, -2.276)

COCC(=O)CC(F)(F)F

Energy above the relaxed shape: 1.235 eV

C1: at (-0.251, -2.563, 0.066); force (-2.174, 0.525, 0.879)
O2: at (-0.415, -1.245, -0.512); force (-0.077, -0.253, 1.819)
C3: at (-1.091, -0.400, 0.440); force (2.700, 0.820, -2.551)
C4: at (-1.002, 1.046, -0.012); force (6.395, -3.879, -2.162)
O5: at (-1.783, 1.829, 0.228); force (-5.320, 4.733, 1.634)
C6: at (0.316, 1.470, -0.807); force (-3.463, -3.142, -3.874)
C7: at (1.436, 1.567, 0.040); force (4.039, -0.595, 2.198)
F8: at (2.539, 1.884, -0.670); force (-0.095, -0.007, 0.142)
F9: at (1.290, 2.500, 0.972); force (-0.230, 0.493, 0.212)
F10: at (1.809, 0.433, 0.777); force (-0.996, 0.953, -1.263)
H11: at (-1.301, -3.006, 0.229); force (1.437, 0.547, 0.047)
H12: at (0.194, -3.160, -0.686); force (0.795, -0.507, -0.473)
H13: at (0.300, -2.559, 1.050); force (-0.393, 0.123, -1.166)
H14: at (-0.721, -0.433, 1.420); force (0.980, -0.375, 1.421)
H15: at (-2.080, -0.566, 0.463); force (-3.667, -1.138, 0.100)
H16: at (0.479, 0.642, -1.682); force (-0.081, 1.835, 2.367)
H17: at (0.124, 2.400, -1.359); force (0.152, -0.133, 0.671)

C/N=C(\N)CCC(=O)O

Energy above the relaxed shape: 0.218 eV

C1: at (1.873, -0.125, -1.619); force (-0.708, -0.713, 0.120)
N2: at (0.774, -0.304, -0.652); force (0.914, -1.564, -0.977)
C3: at (0.403, 0.678, 0.030); force (0.690, 3.065, -0.644)
N4: at (0.937, 1.966, -0.144); force (0.162, -0.526, -0.058)
C5: at (-0.686, 0.631, 1.030); force (-0.573, -1.363, -0.802)
C6: at (-1.044, -0.792, 1.444); force (-0.196, -0.413, 1.151)
C7: at (-1.934, -1.556, 0.500); force (-0.547, 0.267, -0.120)
O8: at (-3.081, -1.836, 0.734); force (-0.093, -0.046, 0.403)
O9: at (-1.387, -1.895, -0.648); force (-0.676, -0.708, -0.746)
H10: at (1.583, 0.537, -2.427); force (-0.089, 0.337, -0.124)
H11: at (2.095, -1.092, -2.096); force (-0.009, 0.371, 0.419)
H12: at (2.755, 0.265, -1.126); force (0.245, 0.031, 0.039)
H13: at (0.487, 2.744, 0.301); force (-0.040, -0.061, 0.038)
H14: at (1.515, 2.202, -0.948); force (-0.464, -0.355, 0.517)
H15: at (-0.369, 1.158, 1.888); force (0.204, 0.763, 0.943)
H16: at (-1.560, 1.114, 0.587); force (-0.001, 0.145, 0.215)
H17: at (-1.573, -0.765, 2.401); force (-0.043, 0.106, -0.235)
H18: at (-0.159, -1.410, 1.629); force (0.123, 0.311, -0.195)
H19: at (-0.542, -1.446, -0.757); force (1.102, 0.350, 0.055)

O=[N+]([O-])CO[SiH2][C@H]1CO1

Energy above the relaxed shape: 2.686 eV

O1: at (1.573, -1.405, -0.891); force (0.061, 0.015, 0.235)
N2: at (1.856, -1.426, 0.296); force (-0.868, -0.092, -0.646)
O3: at (2.967, -1.563, 0.768); force (-0.279, 0.054, 0.329)
C4: at (0.723, -1.212, 1.288); force (-1.646, -0.888, -1.352)
O5: at (-0.855, -1.524, 0.547); force (7.890, -5.112, 10.430)
Si6: at (-1.159, -0.619, -0.550); force (-3.438, 5.392, -7.684)
C7: at (-0.288, 1.013, -0.770); force (0.171, -0.131, 0.107)
C8: at (-1.004, 2.274, -0.517); force (-0.028, -0.018, 0.000)
O9: at (-0.174, 1.732, 0.499); force (0.089, 0.093, 0.098)
H10: at (0.921, -1.914, 2.092); force (-0.740, -0.198, -0.202)
H11: at (0.856, -0.182, 1.622); force (-0.840, 0.020, -0.283)
H12: at (-1.153, -1.427, -1.775); force (0.014, 0.314, -0.516)
H13: at (-2.544, -0.343, -0.130); force (-0.433, 0.543, -0.508)
H14: at (0.608, 1.087, -1.376); force (0.024, 0.057, -0.012)
H15: at (-2.065, 2.256, -0.302); force (0.008, -0.033, 0.003)
H16: at (-0.624, 3.180, -0.971); force (0.013, -0.015, -0.001)